**Tautomeric equilibria, computed (isolated molecules, 298.15 K, ±0.4 kcal/mol)**

| tautomer A | tautomer B | ΔH (A to B) (kcal/mol) | ΔG (A to B) (kcal/mol) |
| --- | --- | --- | --- |
| N#CCC(=O)C=CCN | N#CC=C(O)C=CCN | 2.2 | 2.7 |